# Computed conformers (gas phase, atoms numbered as in the SMILES, hydrogens last, machine-learned potential, ±0.4 kJ/mol)

## CO/C(CP(C)C)=N/CCC(C)=O

conformer	shape	relative energy (kJ/mol)
1	C1-O2-C3-C4 -178°; O2-C3-C4-P5 78°; C3-C4-P5-C6 -73°; C3-N8-C9-C10 166°; N8-C9-C10-C11 -63°	0.00
2	C1-O2-C3-C4 177°; O2-C3-C4-P5 -79°; C3-C4-P5-C6 -176°; C3-N8-C9-C10 119°; N8-C9-C10-C11 -71°	1.00
3	C1-O2-C3-C4 -177°; O2-C3-C4-P5 101°; C3-C4-P5-C6 -171°; C3-N8-C9-C10 113°; N8-C9-C10-C11 178°	1.70
4	C1-O2-C3-C4 -179°; O2-C3-C4-P5 94°; C3-C4-P5-C6 -178°; C3-N8-C9-C10 173°; N8-C9-C10-C11 177°	3.79
5	C1-O2-C3-C4 -178°; O2-C3-C4-P5 84°; C3-C4-P5-C6 -54°; C3-N8-C9-C10 -102°; N8-C9-C10-C11 -176°	3.92

## CO/C(CP(C)C)=N\CCC(C)=O

conformer	shape	relative energy (kJ/mol)
1	C1-O2-C3-C4 8°; O2-C3-C4-P5 76°; C3-C4-P5-C6 70°; C3-N8-C9-C10 -93°; N8-C9-C10-C11 67°	0.00
2	C1-O2-C3-C4 14°; O2-C3-C4-P5 76°; C3-C4-P5-C6 70°; C3-N8-C9-C10 79°; N8-C9-C10-C11 49°	4.14
3	C1-O2-C3-C4 7°; O2-C3-C4-P5 -176°; C3-C4-P5-C6 -76°; C3-N8-C9-C10 170°; N8-C9-C10-C11 -64°	5.23
4	C1-O2-C3-C4 41°; O2-C3-C4-P5 83°; C3-C4-P5-C6 53°; C3-N8-C9-C10 123°; N8-C9-C10-C11 -67°	5.60

## CO/C(CP(C)C)=N\CCCO

conformer	shape	relative energy (kJ/mol)
1	C1-O2-C3-C4 7°; O2-C3-C4-P5 80°; C3-C4-P5-C6 71°; C3-N8-C9-C10 -171°; N8-C9-C10-C11 -55°; hydrogen bond O12-H···N8 1.95 Å	0.00
2	C1-O2-C3-C4 14°; O2-C3-C4-P5 73°; C3-C4-P5-C6 78°; C3-N8-C9-C10 -102°; N8-C9-C10-C11 -63°; hydrogen bond O12-H···N8 1.98 Å	0.71
3	C1-O2-C3-C4 21°; O2-C3-C4-P5 90°; C3-C4-P5-C6 -41°; C3-N8-C9-C10 166°; N8-C9-C10-C11 56°; hydrogen bond O12-H···N8 1.96 Å	3.33
4	C1-O2-C3-C4 -2°; O2-C3-C4-P5 175°; C3-C4-P5-C6 76°; C3-N8-C9-C10 168°; N8-C9-C10-C11 58°; hydrogen bond O12-H···N8 2.04 Å	4.97
5	C1-O2-C3-C4 -4°; O2-C3-C4-P5 -167°; C3-C4-P5-C6 -177°; C3-N8-C9-C10 101°; N8-C9-C10-C11 -63°	9.44

## CO/C(CP(C)C)=N/CCF

conformer	shape	relative energy (kJ/mol)
1	C1-O2-C3-C4 178°; O2-C3-C4-P5 -99°; C3-C4-P5-C6 169°; C3-N8-C9-C10 100°; N8-C9-C10-F11 -69°	0.00
2	C1-O2-C3-C4 177°; O2-C3-C4-P5 -95°; C3-C4-P5-C6 173°; C3-N8-C9-C10 -178°; N8-C9-C10-F11 -179°	3.16
3	C1-O2-C3-C4 -179°; O2-C3-C4-P5 80°; C3-C4-P5-C6 45°; C3-N8-C9-C10 -180°; N8-C9-C10-F11 180°	3.82
4	C1-O2-C3-C4 178°; O2-C3-C4-P5 -76°; C3-C4-P5-C6 -75°; C3-N8-C9-C10 101°; N8-C9-C10-F11 -69°	4.95
5	C1-O2-C3-C4 -176°; O2-C3-C4-P5 96°; C3-C4-P5-C6 -69°; C3-N8-C9-C10 175°; N8-C9-C10-F11 -69°	5.96

## CO/C(CP(C)C)=N\CCF

conformer	shape	relative energy (kJ/mol)
1	C1-O2-C3-C4 11°; O2-C3-C4-P5 77°; C3-C4-P5-C6 168°; C3-N8-C9-C10 -122°; N8-C9-C10-F11 67°	0.00
2	C1-O2-C3-C4 14°; O2-C3-C4-P5 76°; C3-C4-P5-C6 70°; C3-N8-C9-C10 167°; N8-C9-C10-F11 -71°	2.06
3	C1-O2-C3-C4 -18°; O2-C3-C4-P5 -73°; C3-C4-P5-C6 -68°; C3-N8-C9-C10 88°; N8-C9-C10-F11 175°	2.92
4	C1-O2-C3-C4 -13°; O2-C3-C4-P5 -77°; C3-C4-P5-C6 -171°; C3-N8-C9-C10 79°; N8-C9-C10-F11 62°	3.07
5	C1-O2-C3-C4 9°; O2-C3-C4-P5 78°; C3-C4-P5-C6 171°; C3-N8-C9-C10 88°; N8-C9-C10-F11 175°	3.63

## CO/C(CP(C)C)=N/CCN

conformer	shape	relative energy (kJ/mol)
1	C1-O2-C3-C4 178°; O2-C3-C4-P5 -95°; C3-C4-P5-C6 171°; C3-N8-C9-C10 -177°; N8-C9-C10-N11 -62°	0.00
2	C1-O2-C3-C4 -179°; O2-C3-C4-P5 83°; C3-C4-P5-C6 46°; C3-N8-C9-C10 154°; N8-C9-C10-N11 62°	0.52
3	C1-O2-C3-C4 177°; O2-C3-C4-P5 -95°; C3-C4-P5-C6 173°; C3-N8-C9-C10 -177°; N8-C9-C10-N11 -59°	0.80
4	C1-O2-C3-C4 178°; O2-C3-C4-P5 -70°; C3-C4-P5-C6 -72°; C3-N8-C9-C10 -174°; N8-C9-C10-N11 63°	3.64
5	C1-O2-C3-C4 -177°; O2-C3-C4-P5 103°; C3-C4-P5-C6 -65°; C3-N8-C9-C10 117°; N8-C9-C10-N11 179°	4.24